Enthalpies of isomers, calculated (isolated molecules, 298.15 K, machine-learned potential, ±0.012 eV)

**C9H16N2O2S**

isomer: relative enthalpy (eV)
C[C@]1(N)SC[C@H]2CC[C@H]([N+](=O)[O-])C[C@@H]21: 0.000
C[C@]1(N)SC[C@H]2CC[C@@H]([N+](=O)[O-])C[C@@H]21: 0.031
C[C@]1(N)SC[C@H]2CC[C@@H]([N+](=O)[O-])C[C@H]21: 0.065
C[C@]1(N)SC[C@@H]2CC[C@H]([N+](=O)[O-])C[C@@H]21: 0.081

**C14H23F2NO3S**

C[C@]12CCC[C@H](S(C)(=O)=O)[C@H]1CC[C@H](C(N)=O)[C@H]2C(F)F: 0.000
C[C@]12CCC[C@H](S(C)(=O)=O)[C@@H]1CC[C@H](C(N)=O)[C@@H]2C(F)F: 0.043
C[C@]12CCC[C@H](S(C)(=O)=O)[C@@H]1CC[C@H](C(N)=O)[C@H]2C(F)F: 0.116
C[C@]12CCC[C@@H](S(C)(=O)=O)[C@H]1CC[C@@H](C(N)=O)[C@H]2C(F)F: 0.132